# Vibrations (calculated, isolated molecules, harmonic)

## NC(=O)c1cncc(C(F)(F)F)c1, C7H5F3N2O

Harmonic vibrations (cm^-1): 6, 50, 118, 127, 160, 238, 299, 316, 348, 374, 407, 424, 485, 513, 557, 588, 616, 638, 666, 725, 745, 772, 880, 936, 982, 992, 1044, 1098, 1107, 1141, 1190, 1192, 1225, 1273, 1327, 1364, 1395, 1470, 1496, 1623, 1634, 1657, 1765, 3172, 3194, 3215, 3600, 3733
Zero-point energy: 3.278 eV
Entropy at 298.15 K (vibrations below 60 cm^-1 counted as 60): 437.1 J/(mol K)
Rotational constants (GHz): 1.582, 0.476, 0.393

## C[P@](C[N+](=O)[O-])[C@H](CO)n1cccc1, C8H13N2O3P

Harmonic vibrations (cm^-1): 35, 54, 61, 68, 93, 109, 145, 171, 194, 206, 228, 238, 304, 332, 353, 379, 475, 497, 592, 624, 636, 672, 702, 704, 724, 740, 788, 814, 843, 845, 886, 889, 923, 928, 943, 949, 1008, 1064, 1081, 1089, 1098, 1114, 1201, 1210, 1213, 1266, 1285, 1309, 1335, 1338, 1385, 1398, 1427, 1431, 1446, 1450, 1467, 1479, 1510, 1526, 1556, 1598, 3016, 3034, 3087, 3092, 3106, 3124, 3136, 3176, 3247, 3257, 3268, 3277, 3806
Zero-point energy: 5.831 eV
Entropy at 298.15 K (vibrations below 60 cm^-1 counted as 60): 514.4 J/(mol K)
Rotational constants (GHz): 0.859, 0.486, 0.394

## C[P@](C[N+](=O)[O-])[C@@H](CO)n1cccc1, C8H13N2O3P

Harmonic vibrations (cm^-1): 35, 64, 67, 80, 119, 137, 153, 173, 188, 222, 232, 250, 320, 330, 372, 445, 486, 515, 583, 623, 636, 681, 701, 705, 728, 736, 787, 793, 839, 846, 886, 887, 905, 930, 950, 989, 1013, 1060, 1080, 1092, 1107, 1117, 1194, 1215, 1235, 1260, 1308, 1312, 1332, 1337, 1385, 1394, 1431, 1441, 1445, 1452, 1465, 1472, 1516, 1529, 1557, 1591, 3023, 3036, 3058, 3107, 3109, 3128, 3133, 3193, 3246, 3254, 3265, 3274, 3770
Zero-point energy: 5.848 eV
Entropy at 298.15 K (vibrations below 60 cm^-1 counted as 60): 504.3 J/(mol K)
Rotational constants (GHz): 1.039, 0.432, 0.383

## c1cc2cc3c(cc2cn1)CC3, C11H9N

Harmonic vibrations (cm^-1): 110, 138, 235, 264, 288, 370, 419, 431, 475, 528, 574, 647, 649, 748, 781, 788, 792, 822, 831, 890, 897, 916, 928, 952, 988, 1042, 1051, 1066, 1100, 1154, 1182, 1201, 1216, 1233, 1234, 1252, 1282, 1364, 1371, 1442, 1448, 1465, 1476, 1487, 1528, 1632, 1642, 1678, 3070, 3075, 3120, 3134, 3144, 3178, 3182, 3184, 3196
Zero-point energy: 4.606 eV
Entropy at 298.15 K (vibrations below 60 cm^-1 counted as 60): 378.3 J/(mol K)
Rotational constants (GHz): 2.790, 0.672, 0.545

## CO[C@H]1C[C@H](NN)CCN1CO, C7H17N3O2

Harmonic vibrations (cm^-1): 55, 66, 119, 127, 150, 170, 217, 236, 248, 284, 294, 328, 382, 396, 442, 476, 511, 523, 554, 662, 729, 785, 805, 834, 863, 937, 968, 972, 999, 1038, 1054, 1064, 1093, 1110, 1137, 1149, 1164, 1175, 1188, 1213, 1223, 1244, 1276, 1284, 1306, 1323, 1344, 1362, 1364, 1378, 1398, 1403, 1408, 1432, 1458, 1477, 1484, 1495, 1503, 1508, 1512, 1522, 1525, 1673, 2994, 3001, 3017, 3022, 3024, 3033, 3062, 3071, 3084, 3096, 3103, 3104, 3135, 3452, 3473, 3581, 3770
Zero-point energy: 7.094 eV
Entropy at 298.15 K (vibrations below 60 cm^-1 counted as 60): 461.3 J/(mol K)
Rotational constants (GHz): 1.527, 0.631, 0.499

## C#Cc1ccc2c([C@H](O)c3nnsn3)cc(O)cc2c1, C14H9N3O2S

Harmonic vibrations (cm^-1): 24, 43, 57, 73, 105, 109, 139, 167, 194, 217, 252, 274, 302, 309, 337, 367, 395, 401, 434, 458, 472, 500, 541, 546, 573, 610, 624, 627, 648, 660, 666, 685, 711, 741, 776, 788, 813, 841, 845, 853, 881, 896, 909, 959, 980, 1008, 1021, 1067, 1092, 1172, 1178, 1186, 1195, 1209, 1259, 1262, 1268, 1282, 1315, 1358, 1389, 1404, 1435, 1442, 1465, 1500, 1504, 1552, 1631, 1656, 1677, 2165, 3086, 3165, 3189, 3200, 3201, 3218, 3462, 3808, 3837
Zero-point energy: 5.558 eV
Entropy at 298.15 K (vibrations below 60 cm^-1 counted as 60): 549.8 J/(mol K)
Rotational constants (GHz): 0.713, 0.164, 0.141